Dissociation curves (computed, isolated molecules, molecules kept rigid in the shapes that they have in contact, zero with the same shapes far apart, machine-learned potential, ±0.004 eV)

C=C=CCF and Nc1ccccc1, C···C:

distance (Å),energy (eV)
2.97,-0.149
3.17,-0.261
3.37,-0.288
3.57,-0.273
3.77,-0.241
4.07,-0.186
4.37,-0.138
4.87,-0.082
5.37,-0.048
6.37,-0.018
7.37,-0.008
9.37,-0.002

C=CCC(C)=N and Clc1ccccc1, C···C:

distance (Å),energy (eV)
2.92,-0.097
3.12,-0.194
3.32,-0.216
3.52,-0.203
3.72,-0.177
4.02,-0.135
4.32,-0.100
4.82,-0.059
5.32,-0.035
6.32,-0.014
7.32,-0.006
9.32,-0.002

FC(F)F and Nc1ccccc1, C···C:

distance (Å),energy (eV)
3.01,-0.121
3.21,-0.203
3.41,-0.222
3.61,-0.212
3.81,-0.188
4.11,-0.150
4.41,-0.116
4.91,-0.075
5.41,-0.049
6.41,-0.023
7.41,-0.012
9.41,-0.004